# Reaction enthalpies from bond strengths, calculated (isolated molecules, 298.15 K, bond dissociation enthalpies in kJ/mol, machine-learned potential, ±2 kJ/mol)

O=C(OCF)C(O)O + N -> NC(=O)C(O)O + OCF: ΔH -21.9 kJ/mol
  broken: C-O in O=C(OCF)C(O)O 398.1, N-H in N 448.6
  formed: C-N in NC(=O)C(O)O 432.8, O-H in OCF 435.8

O=C(OCO)C(O)CO + O -> O=C(OCO)C(O)C(O)O + [H][H]: ΔH 41.7 kJ/mol
  broken: C-H in O=C(OCO)C(O)CO 397.9, O-H in O 496.4
  formed: C-O in O=C(OCO)C(O)C(O)O 417.2, H-H in [H][H] 435.4

O=C(OCO)C(O)Cl + C -> COCO + O=CC(O)Cl: ΔH 123.5 kJ/mol
  broken: O-C in O=C(OCO)C(O)Cl 422.6, C-H in C 438.0
  formed: O-C in COCO 346.4, C-H in O=CC(O)Cl 390.7

O=C(OCO)C(O)F + CCl -> C + O=C(OC(O)Cl)C(O)F: ΔH -19.0 kJ/mol
  broken: H-C in O=C(OCO)C(O)F 413.5, C-Cl in CCl 349.7
  formed: H-C in C 438.0, C-Cl in O=C(OC(O)Cl)C(O)F 344.2

O=C(OCS)C(O)Br + O -> O=C(O)C(O)Br + OCS: ΔH 14.8 kJ/mol
  broken: C-O in O=C(OCS)C(O)Br 423.4, O-H in O 496.4
  formed: C-O in O=C(O)C(O)Br 463.2, O-H in OCS 441.8

O=CC(O)C(=O)OCF + [H][H] -> C=O + O=C(CO)OCF: ΔH -13.5 kJ/mol
  broken: C-C in O=CC(O)C(=O)OCF 271.6, H-H in [H][H] 435.4
  formed: C-H in C=O 368.5, C-H in O=C(CO)OCF 352.0